# Conformers of O=C(O)[C@H](N[C@@H]1CO1)c1ccccc1 (computed, gas phase, atoms numbered as in the SMILES, hydrogens last, ±0.1 kcal/mol)

conformer	shape	relative energy (kcal/mol)
1	O1-C2-O3-H15 2°; O1-C2-C4-N5 16°; C2-C4-N5-C6 68°; C4-N5-C6-C7 141°; C2-C4-C9-C10 -111°	0.00
2	O1-C2-O3-H15 177°; O1-C2-C4-N5 -162°; C2-C4-N5-C6 90°; C4-N5-C6-C7 144°; C2-C4-C9-C10 -153°; hydrogen bond O3-H···N5 1.95 Å	0.39
3	O1-C2-O3-H15 177°; O1-C2-C4-N5 -162°; C2-C4-N5-C6 89°; C4-N5-C6-C7 145°; C2-C4-C9-C10 52°; hydrogen bond O3-H···N5 1.95 Å	0.44
4	O1-C2-O3-H15 -177°; O1-C2-C4-N5 -150°; C2-C4-N5-C6 -84°; C4-N5-C6-C7 142°; C2-C4-C9-C10 23°; hydrogen bond O3-H···O8 1.75 Å	0.51
5	O1-C2-O3-H15 -1°; O1-C2-C4-N5 -149°; C2-C4-N5-C6 67°; C4-N5-C6-C7 143°; C2-C4-C9-C10 80°	1.16